**Electron affinities of radicals, computed (isolated molecules, 298.15 K, from a machine-learned potential, ±2 kJ/mol)**

| radical | anion | electron affinity (kJ/mol) |
| --- | --- | --- |
| CN(C)COC(=O)[C](N)S | CN(C)COC(=O)[C-](N)S | 124 |
| [NH]C1CCCC1ON=O | [NH-]C1CCCC1ON=O | 131 |
| CSC1COC(=O)C1C[NH] | CSC1COC(=O)C1C[NH-] | 142 |
| C=C[N]C(C=C)Oc1ccccc1 | C=C[N-]C(C=C)Oc1ccccc1 | 179 |
| CC(=O)NC1C[C](C2CC2)C(=O)O1 | CC(=O)NC1C[C-](C2CC2)C(=O)O1 | 183 |
| [CH2]C(=O)N(C)Cc1ccc(Cl)cc1 | [CH2-]C(=O)N(C)Cc1ccc(Cl)cc1 | 185 |
| [CH2]C(=O)NC1CC(C2CC2)C(=O)O1 | [CH2-]C(=O)NC1CC(C2CC2)C(=O)O1 | 200 |
| CSC1COC(=O)[C]1CN | CSC1COC(=O)[C-]1CN | 214 |
| [CH2]C(=O)Nc1ncccc1S(C)(=O)=O | [CH2-]C(=O)Nc1ncccc1S(C)(=O)=O | 218 |
| CN(C)COC(=O)C(N)[S] | CN(C)COC(=O)C(N)[S-] | 264 |
| O=C([CH]CO)C[N+](=O)[O-] | O=C([CH-]CO)C[N+](=O)[O-] | 272 |
| [CH2]S(=O)(=O)c1cccnc1NC(C)=O | [CH2-]S(=O)(=O)c1cccnc1NC(C)=O | 280 |
| [O]CCC(=O)C[N+](=O)[O-] | O=C(CC[O-])C[N+](=O)[O-] | 287 |
| CC(=O)[N]c1ncccc1S(C)(=O)=O | CC(=O)[N-]c1ncccc1S(C)(=O)=O | 326 |
| CC(=O)[N]C1CC(C2CC2)C(=O)O1 | CC(=O)[N-]C1CC(C2CC2)C(=O)O1 | 330 |
| CC(C)(Cc1ccccc1)C([O])=O | CC(C)(Cc1ccccc1)C(=O)[O-] | 344 |